Computed positions (Å), relaxed molecules. Atoms in the order of the SMILES, hydrogens last

**Clc1ccc(-n2ccnn2)cc1**

Cl1: at (-0.457, 2.512, -3.752)
C2: at (-0.309, 1.521, -2.344)
C3: at (-0.840, 0.237, -2.349)
C4: at (-0.720, -0.562, -1.222)
C5: at (-0.075, -0.066, -0.093)
N6: at (0.038, -0.886, 1.057)
C7: at (0.704, -0.659, 2.216)
C8: at (0.466, -1.775, 2.969)
N9: at (-0.320, -2.625, 2.252)
N10: at (-0.578, -2.087, 1.099)
C11: at (0.451, 1.221, -0.090)
C12: at (0.336, 2.017, -1.222)
H13: at (-1.341, -0.134, -3.230)
H14: at (-1.125, -1.562, -1.206)
H15: at (1.274, 0.230, 2.404)
H16: at (0.806, -2.017, 3.959)
H17: at (0.945, 1.617, 0.785)
H18: at (0.742, 3.018, -1.230)

**C#CCC#CC(=O)O**

C1: at (1.694, 2.787, 0.200)
C2: at (1.494, 1.749, -0.374)
C3: at (1.260, 0.484, -1.072)
C4: at (0.233, -0.331, -0.421)
C5: at (-0.614, -1.006, 0.107)
C6: at (-1.584, -1.861, 0.752)
O7: at (-1.361, -2.980, 1.132)
O8: at (-2.777, -1.254, 0.877)
H9: at (1.868, 3.703, 0.706)
H10: at (0.951, 0.685, -2.099)
H11: at (2.190, -0.084, -1.124)
H12: at (-3.355, -1.892, 1.316)

**COC(C[S@](C)=O)(OC)c1ccc(C)cc1**

C1: at (3.174, -1.189, -0.248)
O2: at (1.802, -1.156, 0.142)
C3: at (0.981, -0.325, -0.623)
C4: at (1.462, 1.129, -0.661)
S5: at (1.689, 1.826, 0.997)
C6: at (1.706, 3.536, 0.446)
O7: at (3.081, 1.522, 1.414)
O8: at (0.980, -0.697, -1.987)
C9: at (0.600, -2.046, -2.218)
C10: at (-0.414, -0.408, -0.025)
C11: at (-0.647, -0.940, 1.238)
C12: at (-1.936, -0.959, 1.761)
C13: at (-3.016, -0.451, 1.043)
C14: at (-4.409, -0.498, 1.603)
C15: at (-2.772, 0.083, -0.222)
C16: at (-1.489, 0.104, -0.751)
H17: at (3.696, -0.304, 0.112)
H18: at (3.594, -2.072, 0.224)
H19: at (3.268, -1.277, -1.330)
H20: at (2.422, 1.216, -1.171)
H21: at (0.716, 1.725, -1.185)
H22: at (0.721, 3.809, 0.069)
H23: at (1.954, 4.136, 1.317)
H24: at (2.470, 3.654, -0.320)
H25: at (1.286, -2.737, -1.726)
H26: at (-0.413, -2.239, -1.863)
H27: at (0.643, -2.190, -3.293)
H28: at (0.182, -1.331, 1.809)
H29: at (-2.102, -1.373, 2.748)
H30: at (-5.019, 0.311, 1.204)
H31: at (-4.400, -0.417, 2.688)
H32: at (-4.899, -1.439, 1.346)
H33: at (-3.594, 0.486, -0.798)
H34: at (-1.318, 0.508, -1.741)

**O=C1[C@H](OC(F)(F)F)CC[C@@H]1[N+](=O)[O-]**

O1: at (-0.175, -2.012, -0.850)
C2: at (0.127, -1.055, -0.202)
C3: at (-0.759, 0.147, 0.128)
O4: at (-1.724, 0.358, -0.888)
C5: at (-2.996, 0.098, -0.542)
F6: at (-3.161, -1.148, -0.096)
F7: at (-3.422, 0.911, 0.436)
F8: at (-3.757, 0.281, -1.598)
C9: at (0.228, 1.293, 0.249)
C10: at (1.425, 0.645, 0.957)
C11: at (1.525, -0.770, 0.393)
N12: at (2.503, -0.871, -0.735)
O13: at (3.134, -1.906, -0.834)
O14: at (2.569, 0.085, -1.494)
H15: at (-1.243, -0.044, 1.089)
H16: at (0.512, 1.620, -0.750)
H17: at (-0.184, 2.137, 0.796)
H18: at (1.238, 0.571, 2.029)
H19: at (2.345, 1.203, 0.813)
H20: at (1.815, -1.540, 1.101)

C3 [C@H]: H15, O4, C9 anticlockwise seen from C2

**CC(=O)OOCOc1ccccc1**

C1: at (-3.317, -1.587, 1.220)
C2: at (-1.830, -1.388, 1.236)
O3: at (-1.224, -0.503, 1.753)
O4: at (-1.262, -2.417, 0.523)
O5: at (0.167, -2.249, 0.453)
C6: at (0.447, -1.870, -0.874)
O7: at (-0.019, -0.607, -1.219)
C8: at (0.713, 0.483, -0.796)
C9: at (1.534, 0.471, 0.326)
C10: at (2.230, 1.629, 0.661)
C11: at (2.100, 2.786, -0.097)
C12: at (1.259, 2.784, -1.206)
C13: at (0.568, 1.636, -1.561)
H14: at (-3.712, -1.164, 0.299)
H15: at (-3.573, -2.642, 1.252)
H16: at (-3.746, -1.062, 2.067)
H17: at (-0.029, -2.564, -1.562)
H18: at (1.536, -1.928, -0.919)
H19: at (1.594, -0.403, 0.955)
H20: at (2.864, 1.625, 1.535)
H21: at (2.638, 3.681, 0.177)
H22: at (1.145, 3.679, -1.802)
H23: at (-0.083, 1.612, -2.422)

**CC(=O)C[C@H]1C(=O)N[C@@H]1CF**

C1: at (-2.062, 1.866, -1.726)
C2: at (-1.309, 0.729, -1.092)
O3: at (-1.822, -0.351, -0.887)
C4: at (0.133, 0.994, -0.714)
C5: at (0.830, -0.245, -0.208)
C6: at (2.219, -0.015, 0.415)
O7: at (3.260, 0.445, 0.031)
N8: at (1.800, -0.522, 1.614)
C9: at (0.420, -0.769, 1.190)
C10: at (-0.011, -2.205, 1.241)
F11: at (-0.077, -2.612, 2.569)
H12: at (-1.956, 2.772, -1.130)
H13: at (-1.636, 2.075, -2.708)
H14: at (-3.109, 1.605, -1.831)
H15: at (0.661, 1.405, -1.578)
H16: at (0.145, 1.784, 0.043)
H17: at (0.836, -1.029, -0.965)
H18: at (2.264, -0.626, 2.501)
H19: at (-0.305, -0.135, 1.703)
H20: at (0.714, -2.843, 0.737)
H21: at (-0.996, -2.322, 0.794)